Isomers (computed, isolated molecules, 298.15 K):

C8H6N4O5S (±3 kJ/mol)

{"isomer": "CS(=O)(=O)c1cnoc1C(=O)Oc1nccnn1", "delta_h_relative_to_the_lowest_isomer_listed_kj_per_mol": 58.7}
{"isomer": "N#Cc1cc(C(N)=O)c(S(N)(=O)=O)c([N+](=O)[O-])c1", "delta_h_relative_to_the_lowest_isomer_listed_kj_per_mol": 0.0}

C11H18BrNO2 (±1 kJ/mol)

{"isomer": "C#CCC(C)(C)[C@@H](OCC)[C@@H]1N[C@]1(O)Br", "delta_h_relative_to_the_lowest_isomer_listed_kj_per_mol": 8.3}
{"isomer": "C#CCC(C)(C)[C@@H](OCC)[C@H]1N[C@]1(O)Br", "delta_h_relative_to_the_lowest_isomer_listed_kj_per_mol": 7.5}
{"isomer": "C#CCC(C)(C)[C@@H](OCC)[C@@H]1N[C@@]1(O)Br", "delta_h_relative_to_the_lowest_isomer_listed_kj_per_mol": 2.6}
{"isomer": "C#CCC(C)(C)[C@@H](OCC)[C@H]1N[C@@]1(O)Br", "delta_h_relative_to_the_lowest_isomer_listed_kj_per_mol": 0.0}

C5H7NO6 (±2 kJ/mol)

{"isomer": "CC(=O)[C@@H](O)C(=O)OC[N+](=O)[O-]", "delta_h_relative_to_the_lowest_isomer_listed_kj_per_mol": 430.6}
{"isomer": "CC(=O)ON(OC(C)=O)C(=O)O", "delta_h_relative_to_the_lowest_isomer_listed_kj_per_mol": 343.9}
{"isomer": "COC(=O)N(OC(C)=O)C(=O)O", "delta_h_relative_to_the_lowest_isomer_listed_kj_per_mol": 190.0}
{"isomer": "COC(=O)N(C(=O)O)C(=O)OC", "delta_h_relative_to_the_lowest_isomer_listed_kj_per_mol": 68.3}
{"isomer": "O=C(O)CN(CC(=O)O)C(=O)O", "delta_h_relative_to_the_lowest_isomer_listed_kj_per_mol": 0.0}